# Electron affinities of radicals, calculated (gas phase, 298.15 K, machine-learned potential, ±2 kJ/mol)

radical,anion,electron affinity (kJ/mol)
N#C[C](N)C[SiH3],N#C[C-](N)C[SiH3],101
CC(C)C1CC([NH])CO1,CC(C)C1CC([NH-])CO1,105
[NH]Cc1ccnc(C(N)=O)n1,[NH-]Cc1ccnc(C(N)=O)n1,145
CSCC(C(C)=O)C(=O)NC[NH],CSCC(C(C)=O)C(=O)NC[NH-],170
CSC([CH]C(N)=O)CCC(N)=O,CSC([CH-]C(N)=O)CCC(N)=O,197
C=Cc1ccc2c(c1)[N]C=C2OC,C=Cc1ccc2c(OC)c[n-]c2c1,212
CSC(C[CH]C(N)=O)CC(N)=O,CSC(C[CH-]C(N)=O)CC(N)=O,222
[CH2]C(=O)CCSSCCCl,[CH2-]C(=O)CCSSCCCl,230
CC(=O)[CH]CSSCCCl,CC(=O)[CH-]CSSCCCl,231
[CH2]C(=O)C(CSC)C(=O)NCN,[CH2-]C(=O)C(CSC)C(=O)NCN,246
CSC[C](C(C)=O)C(=O)NCN,CSC[C-](C(C)=O)C(=O)NCN,280
[NH]C(=O)c1nccc(CN)n1,[NH-]C(=O)c1nccc(CN)n1,299
CSCC(C(C)=O)C(=O)[N]CN,CSCC(C(C)=O)C(=O)[N-]CN,326
CSC(CCC(N)=O)CC([NH])=O,CSC(CCC(N)=O)CC([NH-])=O,342
CSC(CCC([NH])=O)CC(N)=O,CSC(CCC([NH-])=O)CC(N)=O,348
CC(OB([O])c1ccccc1)c1cnc2ncnnc2c1,CC(OB([O-])c1ccccc1)c1cnc2ncnnc2c1,377